**Calculated reaction enthalpies from bond strengths (isolated molecules, 298.15 K, bond dissociation enthalpies in kcal/mol, ±0.5 kcal/mol)**

[N-]=[N+]=CC[SiH3] + O -> OC[SiH3] + C=[N+]=[N-]; broken C-C in [N-]=[N+]=CC[SiH3] 82.9, O-H in O 118.6; formed C-O in OC[SiH3] 86.5, C-H in C=[N+]=[N-] 98.3; ΔH 201.5 - 184.8 = 16.7 kcal/mol

CP(C)C=CC=CN + O -> NC=CO + C=CP(C)C; broken C-C in CP(C)C=CC=CN 117.8, O-H in O 118.6; formed C-O in NC=CO 109.4, C-H in C=CP(C)C 109.2; ΔH 236.4 - 218.6 = 17.8 kcal/mol

CC(=O)NCCC(C)CO + S -> CC(=O)NCS + CC(C)CO; broken C-C in CC(=O)NCCC(C)CO 83.8, S-H in S 90.9; formed C-S in CC(=O)NCS 69.1, C-H in CC(C)CO 101.5; ΔH 174.7 - 170.6 = 4.1 kcal/mol

N#CC(O)(Cl)CC(F)F + F -> N#CC(F)(Cl)CC(F)F + O; broken C-O in N#CC(O)(Cl)CC(F)F 84.7, F-H in F 136.3; formed C-F in N#CC(F)(Cl)CC(F)F 97.2, O-H in O 118.6; ΔH 221.0 - 215.8 = 5.2 kcal/mol

COCON=O + ClCl -> Cl + O=NOCOCCl; broken H-C in COCON=O 98.0, Cl-Cl in ClCl 57.8; formed H-Cl in Cl 103.0, C-Cl in O=NOCOCCl 83.9; ΔH 155.8 - 186.9 = -31.1 kcal/mol